Distorted molecules: computed positions (Å) and forces (eV/Å, ±0.009); atoms in the order of the SMILES, hydrogens last

N#CC[C@@H]1O[C@H]1c1ccc(F)cc1

Energy above the relaxed shape: 1.267 eV

{"atoms": ["N", "C", "C", "C", "O", "C", "C", "C", "C", "C", "F", "C", "C", "H", "H", "H", "H", "H", "H", "H", "H"],
 "positions": [[-2.83, 3.355, 0.626], [-1.618, 3.274, 0.627], [-0.317, 3.087, 0.772], [0.132, 1.708, 0.881], [1.615, 1.475, 0.516], [0.551, 0.944, -0.326], [0.411, -0.579, -0.404], [-0.329, -1.138, -1.438], [-0.467, -2.518, -1.488], [0.023, -3.302, -0.513], [-0.175, -4.633, -0.671], [0.778, -2.733, 0.592], [0.972, -1.382, 0.626], [0.173, 3.614, -0.058], [0.037, 3.701, 1.604], [-0.242, 1.202, 1.777], [0.469, 1.501, -1.305], [-0.736, -0.532, -2.263], [-1.026, -2.944, -2.341], [1.161, -3.395, 1.384], [1.49, -0.991, 1.424]],
 "forces": [[5.414, -0.257, -0.22], [-11.993, 0.677, -0.104], [6.153, 1.851, -0.069], [2.1, -1.953, -0.738], [-2.659, 0.005, 0.371], [0.159, 0.054, -0.116], [0.203, 1.51, 0.499], [0.617, 0.54, -0.012], [-1.449, 0.44, -1.929], [1.403, -0.185, 1.748], [0.366, 0.42, 0.712], [-0.994, -2.408, -1.002], [-1.618, -0.316, -2.202], [0.24, -0.432, -0.188], [-0.006, -0.242, 0.379], [0.482, -0.248, -0.402], [-0.005, -0.779, 1.033], [0.245, -0.233, 0.657], [0.452, 0.016, 0.713], [-0.207, 0.385, -0.549], [1.1, 1.152, 1.418]]}

C=C(/C=C\C(=O)OC)c1cccs1

Energy above the relaxed shape: 0.351 eV

{"atoms": ["C", "C", "C", "C", "C", "O", "O", "C", "C", "C", "C", "C", "S", "H", "H", "H", "H", "H", "H", "H", "H", "H", "H"],
 "positions": [[-1.333, 2.708, -0.328], [-0.691, 1.561, -0.604], [-1.043, 0.826, -1.832], [-0.986, -0.493, -2.061], [-0.582, -1.54, -1.092], [0.17, -2.443, -1.364], [-1.171, -1.389, 0.1], [-0.711, -2.3, 1.104], [0.393, 1.064, 0.253], [1.537, 0.405, -0.119], [2.391, 0.114, 0.979], [1.879, 0.551, 2.168], [0.48, 1.249, 1.975], [-2.12, 3.069, -0.976], [-1.089, 3.295, 0.545], [-1.383, 1.451, -2.649], [-1.216, -0.869, -3.048], [-1.265, -2.046, 2.001], [-0.905, -3.325, 0.804], [0.357, -2.164, 1.263], [1.759, 0.144, -1.142], [3.339, -0.391, 0.888], [2.31, 0.464, 3.15]],
 "forces": [[-0.001, 0.003, 0.001], [-0.01, 0.066, 0.274], [0.016, -0.055, -0.002], [-0.01, 0.053, 0.019], [-0.011, -0.017, 0.014], [0.009, -0.014, -0.002], [0.002, 0.001, -0.016], [0.004, 0.036, 0.016], [0.419, -0.149, 0.514], [0.377, -0.186, 0.021], [0.555, -0.379, -0.659], [3.565, -1.799, 0.317], [-5.077, 2.589, -0.42], [-0.001, 0.001, 0.001], [0.0, -0.003, 0.014], [0.006, 0.001, 0.014], [-0.001, -0.008, -0.006], [-0.009, -0.003, -0.002], [-0.001, -0.03, -0.008], [0.006, 0.0, -0.004], [0.044, -0.027, -0.017], [0.009, -0.013, -0.049], [0.108, -0.069, -0.02]]}

NC#CCc1ccncc1

Energy above the relaxed shape: 11.588 eV

{"atoms": ["N", "C", "C", "C", "C", "C", "C", "N", "C", "C", "H", "H", "H", "H", "H", "H", "H", "H"],
 "positions": [[3.588, -1.957, -0.724], [2.483, -0.923, -0.899], [1.708, 0.058, -0.882], [0.728, 1.165, -0.721], [-0.413, 0.809, -0.02], [-1.479, 0.104, -0.78], [-2.736, -0.12, -0.04], [-2.651, -0.034, 1.36], [-1.868, 0.435, 2.059], [-0.61, 0.951, 1.237], [3.93, -2.215, -0.142], [3.158, -2.558, -1.158], [1.256, 1.935, -0.459], [0.421, 1.478, -1.89], [-1.74, -0.027, -1.568], [-3.489, -0.802, -0.374], [-2.188, 0.795, 2.931], [0.18, 1.405, 1.806]],
 "forces": [[-15.45, 21.544, -25.98], [1.416, 1.04, 2.32], [2.092, -2.843, 0.186], [0.866, -2.884, -7.634], [-4.624, -3.127, -3.666], [0.075, 3.407, 19.504], [5.815, -0.983, 1.564], [-11.893, -5.596, -7.64], [11.183, 5.49, -1.09], [-1.039, 0.502, 7.299], [16.021, -10.804, 29.696], [-4.377, -8.716, -5.907], [2.636, 4.544, 2.205], [0.612, -0.761, 2.824], [-3.107, -2.413, -17.677], [-0.553, 0.308, -0.537], [0.017, 0.963, 4.252], [0.31, 0.33, 0.281]]}